Vibrations of C[C@H]1[C@H]2CCC[C@H]2C[C@H]1O[C@@H]1CC[C@@H]2COCN[C@@H]21, C16H27NO2 (calculated, gas phase, harmonic):

Frequencies (harmonic, cm-1): 27, 36, 54, 67, 110, 132, 154, 187, 195, 220, 252, 269, 290, 308, 319, 333, 384, 410, 421, 453, 504, 536, 554, 584, 590, 618, 626, 661, 678, 724, 757, 780, 825, 850, 870, 871, 884, 896, 897, 912, 929, 958, 971, 980, 987, 1014, 1016, 1018, 1023, 1044, 1048, 1060, 1072, 1084, 1092, 1102, 1126, 1134, 1146, 1159, 1172, 1180, 1189, 1202, 1205, 1209, 1228, 1246, 1250, 1272, 1275, 1280, 1285, 1290, 1311, 1314, 1315, 1319, 1323, 1336, 1343, 1344, 1349, 1358, 1361, 1374, 1378, 1380, 1388, 1390, 1406, 1414, 1427, 1435, 1469, 1484, 1493, 1495, 1499, 1501, 1507, 1508, 1514, 1518, 1523, 2896, 2964, 2972, 2977, 2980, 3025, 3032, 3035, 3037, 3038, 3048, 3052, 3060, 3061, 3064, 3072, 3093, 3096, 3097, 3106, 3110, 3111, 3112, 3120, 3123, 3130, 3549
Zero-point energy: 11.420 eV
Entropy at 298.15 K (vibrations below 60 cm^-1 counted as 60): 545.2 J/(mol K)
Rotational constants (GHz): 1.157, 0.162, 0.160